Conformers of C#CC(=C)/C=C/S (computed, isolated molecules, atoms numbered as in the SMILES, hydrogens last, ±0.1 kcal/mol):

conformer	shape	relative energy (kcal/mol)
1	C2-C3-C5-C6 0°; C5-C6-S7-H13 0°	0.00
2	C2-C3-C5-C6 0°; C5-C6-S7-H13 179°	0.20
3	C2-C3-C5-C6 -146°; C5-C6-S7-H13 4°	3.34
4	C2-C3-C5-C6 146°; C5-C6-S7-H13 153°	3.42